## Reaction thermochemistry, calculated (isolated molecules, 298.15 K, from a machine-learned potential, ±0.03 eV)

reaction                                       type                                reaction enthalpy (eV)
O=C(NCCl)OCCl + O = O=C(NCO)OCCl + Cl          exchange of chlorine for hydroxyl   0.129
O=C(NCCl)OCCl + ClCl = O=C(NCCl)OC(Cl)Cl + Cl  chlorination of a saturated carbon  -1.078
O=C(NCCl)OCCl + O = O=C(O)NCCl + OCCl          hydrolysis of the C(=O)-O bond      0.024
O=C(NCCl)OCCl + ClCl = O=C(NC(Cl)Cl)OCCl + Cl  chlorination of a saturated carbon  -0.997
O=C(NCCl)OCO + O = O=C(NCO)OCO + Cl            exchange of chlorine for hydroxyl   0.049
O=C(NCCl)OCO + ClCl = O=C(NC(Cl)Cl)OCO + Cl    chlorination of a saturated carbon  -1.083
O=C(NCCl)OCO + ClCl = O=C(NCCl)OC(O)Cl + Cl    chlorination of a saturated carbon  -1.233
O=C(NCCl)OCO = O=COC(=O)NCCl + [H][H]          loss of hydrogen from the alcohol   0.696